**Electron affinities of radicals, computed (isolated molecules, 298.15 K, machine-learned potential, ±2 kJ/mol)**

radical	anion	electron affinity (kJ/mol)
CC(C)(C)CNC(=O)[N]CF	CC(C)(C)CNC(=O)[N-]CF	273.5
CC(C)(C)C[N]C(=O)NCF	CC(C)(C)C[N-]C(=O)NCF	274.3